Computed isomers (gas phase, 298.15 K)

C17H19N3S (±0.9 kcal/mol):

isomer: enthalpy above the lowest of these (kcal/mol)
C[C@@H](c1cccnn1)c1snc2cc(C(C)(C)C)ccc12: 36.6
CN(CC(C)(C)c1cccs1)c1cnc2ccccc2n1: 19.0
CC[C@@H](Cc1ncc(C)c2scnc12)c1cccc(N)c1: 0.0

C6H8N2O (±0.4 kcal/mol):

Nc1ccc([C@@H]2CO2)[nH]1: 41.0
COCc1ncccn1: 28.2
NCc1ccc(C=O)[nH]1: 13.0
Nc1cccnc1CO: 9.3
CC(=O)Nc1ccc[nH]1: 0.0

C14H12ClNO (±0.7 kcal/mol):

O/N=C(\Cc1ccccc1)c1ccc(Cl)cc1: 25.0
Clc1ccc([C@@H]2N[C@@H]2Oc2ccccc2)cc1: 24.9
N=C(Cc1ccc(Cl)cc1)Oc1ccccc1: 0.0

C4H10O2Si2 (±0.18 kcal/mol):

O=C(/C=C(/O)[SiH3])C[SiH3]: 3.7
O=C(/C=C(\O)[SiH3])C[SiH3]: 0.0

C19H36NO2PS (±0.3 kcal/mol):

CS[C@@]1(P(C)C)C[C@](O)(CCC[C@@]23CCCC[C@@H]2CCOC3)[C@@H]1N: 3.1
CS[C@@]1(P(C)C)C[C@@](O)(CCC[C@]23CCCC[C@H]2CCOC3)[C@@H]1N: 1.8
CS[C@@]1(P(C)C)C[C@](O)(CCC[C@@]23CCCC[C@@H]2CCOC3)[C@H]1N: 1.4
CS[C@@]1(P(C)C)C[C@@](O)(CCC[C@@]23CCCC[C@H]2CCOC3)[C@@H]1N: 0.0

C5H11NO2 (±0.18 kcal/mol):

CO[C@@H]1C[N@]1CCO: 2.2
CO[C@@H]1C[N@@]1CCO: 0.0

C6H7NO (±0.18 kcal/mol):

C#CC/N=C\[C@@H]1CO1: 3.1
C#CC/N=C/[C@@H]1CO1: 0.0

C7H6FNO2 (±0.5 kcal/mol):

O=C[C@@H]1C[C@@H](F)c2conc21: 6.1
CCOc1c(C#N)coc1F: 0.0